## Bonds broken and formed, calculated (isolated molecules, 298.15 K, bond dissociation enthalpies in kJ/mol, from a machine-learned potential, ±2 kJ/mol)

O=[N+]([O-])CCC[N+](=O)[O-] + hydrogen chloride, Cl → O=[N+]([O-])CCC(Cl)[N+](=O)[O-] + hydrogen, [H][H]
Broken: C-H in O=[N+]([O-])CCC[N+](=O)[O-] 399.3, Cl-H in hydrogen chloride, Cl 431.1
Formed: C-Cl in O=[N+]([O-])CCC(Cl)[N+](=O)[O-] 314.7, H-H in hydrogen, [H][H] 435.4
ΔH = 830.4 - 750.1 = 80.3 kJ/mol

CCC(C#N)NC(=O)c1ccccc1 + hydrogen bromide, Br → CCC(Br)NC(=O)c1ccccc1 + hydrogen cyanide, C#N
Broken: C-C in CCC(C#N)NC(=O)c1ccccc1 465.7, Br-H in hydrogen bromide, Br 364.7
Formed: C-Br in CCC(Br)NC(=O)c1ccccc1 274.3, C-H in hydrogen cyanide, C#N 528.3
ΔH = 830.4 - 802.6 = 27.8 kJ/mol

C#CCC(O)CC=C + hydrogen peroxide, OO → C#CCC(O)CC(=C)O + water, O
Broken: C-H in C#CCC(O)CC=C 451.7, O-O in hydrogen peroxide, OO 209.5
Formed: C-O in C#CCC(O)CC(=C)O 463.8, H-O in water, O 496.4
ΔH = 661.2 - 960.2 = -299.0 kJ/mol

OCc1cnno1 + chlorine, ClCl → OCc1onnc1Cl + hydrogen chloride, Cl
Broken: C-H in OCc1cnno1 512.7, Cl-Cl in chlorine, ClCl 242.0
Formed: C-Cl in OCc1onnc1Cl 425.1, H-Cl in hydrogen chloride, Cl 431.1
ΔH = 754.7 - 856.2 = -101.5 kJ/mol

COCNc1cccc(Cl)c1 + methane, C → CCOC + Nc1cccc(Cl)c1
Broken: C-N in COCNc1cccc(Cl)c1 313.7, C-H in methane, C 438.0
Formed: C-C in CCOC 364.9, N-H in Nc1cccc(Cl)c1 384.2
ΔH = 751.7 - 749.1 = 2.6 kJ/mol

C[Si](C)(C)C(C=O)C=Cc1ccc([N+](=O)[O-])cc1 + chloromethane, CCl → methane, C + C[Si](C)(C)C(C=O)C=Cc1ccc([N+](=O)[O-])c(Cl)c1
Broken: H-C in C[Si](C)(C)C(C=O)C=Cc1ccc([N+](=O)[O-])cc1 482.9, C-Cl in chloromethane, CCl 349.7
Formed: H-C in methane, C 438.0, C-Cl in C[Si](C)(C)C(C=O)C=Cc1ccc([N+](=O)[O-])c(Cl)c1 386.5
ΔH = 832.6 - 824.5 = 8.1 kJ/mol